## Calculated proton affinities (isolated molecules, 298.15 K, ±0.4 kcal/mol)

### methylthiooxirane, CSC1CO1

ion formed,atom,proton affinity (kcal/mol)
C[SH+]C1CO1,S,192.6

### trimethylsilyloxirane, C[Si](C)(C)C1CO1

ion formed,atom,proton affinity (kcal/mol)
C[Si](C)(C)C1C[OH+]1,O,196.4

### chloromethyloxirane, ClCC1CO1

ion formed,atom,proton affinity (kcal/mol)
ClCC1C[OH+]1,O,188.4

### difluoromethyloxirane, FC(F)C1CO1

ion formed,atom,proton affinity (kcal/mol)
FC(F)C1C[OH+]1,O,178.5

### fluorooxirane, FC1CO1

ion formed,atom,proton affinity (kcal/mol)
FC1C[OH+]1,O,173.5

### fluoromethyloxirane, FCC1CO1

ion formed,atom,proton affinity (kcal/mol)
FCC1C[OH+]1,O,187.1

### cyanooxirane, N#CC1CO1

ion formed,atom,proton affinity (kcal/mol)
[NH+]#CC1CO1,N,181.2
N#CC1C[OH+]1,O,167.3

### carbamoyloxirane, NC(=O)C1CO1

ion formed,atom,proton affinity (kcal/mol)
NC(=[OH+])C1CO1,O,205.2

### aminooxirane, NC1CO1

ion formed,atom,proton affinity (kcal/mol)
[NH3+]C1CO1,N,204.1

### aminomethyloxirane, NCC1CO1

ion formed,atom,proton affinity (kcal/mol)
[NH3+]CC1CO1,N,216.8

### dihydroxyboryloxirane, OB(O)C1CO1

ion formed,atom,proton affinity (kcal/mol)
OB(O)C1C[OH+]1,O,193.3
OB([OH2+])C1CO1,O,174.3